# Computed conformers (isolated molecules, atoms numbered as in the SMILES, hydrogens last, machine-learned potential, ±0.4 kJ/mol)

## CS(=O)(=O)[C@@]12CCCC[C@@H]1CCC2

conformer: shape, relative energy (kJ/mol)
1: C1-S2-C5-C6 50°; S2 on C5 equatorial; C13 on C5 axial; C11 on C10 equatorial, 0.00
2: C1-S2-C5-C6 -72°; S2 on C5 equatorial; C13 on C5 axial; C11 on C10 equatorial, 2.68
3: C1-S2-C5-C6 54°, 3.60
4: C1-S2-C5-C6 -176°; S2 on C5 axial; C13 on C5 equatorial; C11 on C10 axial, 5.88
5: C1-S2-C5-C6 174°, 7.89

## CS(=O)(=O)[C@@]12CCCC[C@H]1CCC2

1: C1-S2-C5-C6 51°; S2 on C5 axial; C13 on C5 equatorial; C11 on C10 equatorial, 0.00
2: C1-S2-C5-C6 160°; S2 on C5 axial; C13 on C5 equatorial; C11 on C10 equatorial, 6.65
3: C1-S2-C5-C6 -87°; S2 on C5 axial; C13 on C5 equatorial; C11 on C10 equatorial, 12.00
4: C1-S2-C5-C6 -51°; S2 on C5 axial; C13 on C5 equatorial; C11 on C10 equatorial, 15.27
5: C1-S2-C5-C6 66°, 18.31

## CS(=O)(=O)[C@]12CCCC[C@@H]1CCCC2

1: C1-S2-C5-C6 -60°; S2 on C5 axial; C14 on C5 equatorial; C11 on C10 equatorial; S2 on C5 axial; C6 on C5 equatorial; C9 on C10 equatorial, 0.00
2: C1-S2-C5-C6 38°; S2 on C5 axial; C14 on C5 equatorial; C11 on C10 equatorial; S2 on C5 axial; C6 on C5 equatorial; C9 on C10 equatorial, 9.85
3: C1-S2-C5-C6 -72°, 15.05
4: C1-S2-C5-C6 50°, 23.58
5: C1-S2-C5-C6 162°, 27.37

## CS(=O)(=O)[C@]12CCCC[C@H]1CCCC2

1: C1-S2-C5-C6 -67°; S2 on C5 axial; C14 on C5 equatorial; C11 on C10 axial; S2 on C5 equatorial; C6 on C5 axial; C9 on C10 equatorial, 0.00
2: C1-S2-C5-C6 68°; S2 on C5 equatorial; C14 on C5 axial; C11 on C10 equatorial; S2 on C5 axial; C6 on C5 equatorial; C9 on C10 axial, 2.92
3: C1-S2-C5-C6 -163°; S2 on C5 equatorial; C14 on C5 axial; C11 on C10 equatorial; S2 on C5 axial; C6 on C5 equatorial; C9 on C10 axial, 12.97
4: C1-S2-C5-C6 -50°, 16.83
5: C1-S2-C5-C6 -169°, 17.95